Computed positions (Å), relaxed molecules. Atoms in the order of the SMILES, hydrogens last

21
C6H11NO3
C 1.93 -0.31 1.34
C 1.15 -1.02 0.24
C 0.60 -2.35 0.75
C 0.03 -0.15 -0.25
C -0.05 0.27 -1.51
O -1.02 1.07 -2.06
C -2.07 1.41 -1.25
N -1.69 2.46 -0.22
O -0.68 3.11 -0.39
O -2.48 2.59 0.70
H 2.75 -0.94 1.70
H 2.35 0.63 0.98
H 1.28 -0.08 2.19
H 1.82 -1.22 -0.60
H -0.09 -2.19 1.58
H 1.41 -2.99 1.12
H 0.07 -2.89 -0.03
H -0.70 0.15 0.50
H 0.68 0.01 -2.26
H -2.47 0.58 -0.67
H -2.84 1.87 -1.85

Bonds of each atom but hydrogen, with their lengths:
C1: C2 1.52, H11 1.09, H12 1.09, H13 1.09
C2: C1 1.52, C3 1.53, C4 1.50, H14 1.09
C3: C2 1.53, H15 1.09, H16 1.10, H17 1.09
C4: C2 1.50, C5 1.33, H18 1.09
C5: C4 1.33, O6 1.37, H19 1.08
O6: C5 1.37, C7 1.37
C7: O6 1.37, N8 1.52, H20 1.09, H21 1.08
N8: C7 1.52, O9 1.21, O10 1.22
O9: N8 1.21
O10: N8 1.22

Double bonds: C4=C5, N8=O9

SMILES: CC(C)/C=C/OC[N+](=O)[O-]

31
C12H15NO3
O -3.86 0.71 -2.60
N -3.47 1.76 -2.10
O -3.95 2.86 -2.31
C -2.32 1.67 -1.14
C -2.76 0.89 0.09
C -1.60 0.75 1.06
C -0.41 0.09 0.39
O 0.62 0.03 1.36
C 1.67 -0.81 1.16
C 1.79 -1.71 0.11
C 2.90 -2.54 0.03
C 3.90 -2.48 0.99
C 3.78 -1.58 2.04
C 2.68 -0.75 2.13
C 0.02 0.89 -0.83
C -1.13 1.02 -1.82
H -2.11 2.71 -0.88
H -3.11 -0.09 -0.24
H -3.60 1.40 0.57
H -1.90 0.15 1.93
H -1.29 1.73 1.43
H -0.69 -0.93 0.09
H 1.03 -1.78 -0.66
H 2.99 -3.23 -0.80
H 4.77 -3.13 0.92
H 4.55 -1.53 2.80
H 2.56 -0.05 2.95
H 0.88 0.43 -1.31
H 0.34 1.88 -0.49
H -1.44 0.03 -2.18
H -0.83 1.61 -2.69

Bonds of each atom but hydrogen, with their lengths:
O1: N2 1.23
N2: O1 1.23, O3 1.22, C4 1.50
O3: N2 1.22
C4: N2 1.50, C5 1.52, C16 1.52, H17 1.09
C5: C4 1.52, C6 1.52, H18 1.09, H19 1.09
C6: C5 1.52, C7 1.52, H20 1.10, H21 1.09
C7: C6 1.52, O8 1.42, C15 1.52, H22 1.10
O8: C7 1.42, C9 1.36
C9: O8 1.36, C10 1.39, C14 1.40
C10: C9 1.39, C11 1.39, H23 1.08
C11: C10 1.39, C12 1.39, H24 1.08
C12: C11 1.39, C13 1.39, H25 1.09
C13: C12 1.39, C14 1.38, H26 1.08
C14: C9 1.40, C13 1.38, H27 1.08
C15: C7 1.52, C16 1.52, H28 1.09, H29 1.09
C16: C4 1.52, C15 1.52, H30 1.10, H31 1.09

Double bond: O1=N2
Aromatic bonds: C9:C10, C9:C14, C10:C11, C11:C12, C12:C13, C13:C14

SMILES: O=[N+]([O-])[C@H]1CC[C@H](Oc2ccccc2)CC1